## Reaction enthalpies from bond strengths (computed, isolated molecules, 298.15 K, bond dissociation enthalpies in kJ/mol, ±2 kJ/mol)

COC1CN(N)CCO1 + hydrogen bromide, Br → bromomethane, CBr + NN1CCOC(O)C1: ΔH -24.4 kJ/mol
  broken: C-O in COC1CN(N)CCO1 347.3, Br-H in hydrogen bromide, Br 364.7
  formed: C-Br in bromomethane, CBr 293.5, O-H in NN1CCOC(O)C1 442.9